## Proton affinities, computed (gas phase, 298.15 K, machine-learned potential, ±0.5 kcal/mol)

### CC(=O)c1cnc[nH]1

| ion formed | atom | proton affinity (kcal/mol) |
| --- | --- | --- |
| CC(=O)c1c[nH+]c[nH]1 | N | 221.2 |
| CC(=[OH+])c1cnc[nH]1 | O | 204.4 |

### O=C(CCO)N=CBr

| ion formed | atom | proton affinity (kcal/mol) |
| --- | --- | --- |
| O=C(CCO)[NH+]=CBr | N | 209.2 |
| OCCC(=[OH+])N=CBr | O | 203.5 |

### O=S(=O)(NCCO)c1cccc(O)c1

| ion formed | atom | proton affinity (kcal/mol) |
| --- | --- | --- |
| O=S(=[OH+])(NCCO)c1cccc(O)c1 | O | 207.7 |
| O=S(=O)(NCCO)c1cccc([OH2+])c1 | O | 182.3 |

### CC(=O)C1COC(N(C)C)C1

| ion formed | atom | proton affinity (kcal/mol) |
| --- | --- | --- |
| CC(=O)C1COC([NH+](C)C)C1 | N | 240.7 |

### CC(=O)CC(=O)OCC=O

| ion formed | atom | proton affinity (kcal/mol) |
| --- | --- | --- |
| CC(=O)CC(=[OH+])OCC=O | O | 208.2 |
| CC(=[OH+])CC(=O)OCC=O | O | 208.1 |

### C=CC(NC(C)=O)OC=CC(F)(F)F

| ion formed | atom | proton affinity (kcal/mol) |
| --- | --- | --- |
| C=CC(NC(C)=[OH+])OC=CC(F)(F)F | O | 205.5 |

### C#Cc1ncc(C(=O)OC)cn1

| ion formed | atom | proton affinity (kcal/mol) |
| --- | --- | --- |
| C#Cc1ncc(C(=O)OC)c[nH+]1 | N | 213.2 |
| C#Cc1ncc(C(=[OH+])OC)cn1 | O | 191.9 |
| C#Cc1ncc(C(=O)[OH+]C)cn1 | O | 171.4 |